# Calculated conformers (isolated molecules, atoms numbered as in the SMILES, hydrogens last, ±0.1 kcal/mol)

## CC(=O)Nc1ccc([N+](=O)[O-])s1

| conformer | shape | ΔE (kcal/mol) |
| --- | --- | --- |
| 1 | C1-C2-N4-C5 178°; C2-N4-C5-C6 -179°; C7-C8-N9-O10 0° | 0.00 |
| 2 | C1-C2-N4-C5 178°; C2-N4-C5-C6 1°; C7-C8-N9-O10 180° | 1.79 |
| 3 | C1-C2-N4-C5 0°; C2-N4-C5-C6 180°; C7-C8-N9-O10 180° | 4.70 |
| 4 | C1-C2-N4-C5 1°; C2-N4-C5-C6 0°; C7-C8-N9-O10 180° | 5.42 |

## CC(=O)Oc1ccc(C(=O)O)s1

| conformer | shape | ΔE (kcal/mol) |
| --- | --- | --- |
| 1 | C1-C2-O4-C5 180°; C2-O4-C5-C6 1°; C7-C8-C9-O10 180°; C8-C9-O11-H18 -180° | 0.00 |
| 2 | C1-C2-O4-C5 -180°; C2-O4-C5-C6 -17°; C7-C8-C9-O10 -1°; C8-C9-O11-H18 180° | 0.19 |
| 3 | C1-C2-O4-C5 179°; C2-O4-C5-C6 -98°; C7-C8-C9-O10 0°; C8-C9-O11-H18 -180° | 0.40 |
| 4 | C1-C2-O4-C5 0°; C2-O4-C5-C6 88°; C7-C8-C9-O10 -1°; C8-C9-O11-H18 -180° | 3.96 |
| 5 | C1-C2-O4-C5 179°; C2-O4-C5-C6 4°; C7-C8-C9-O10 179°; C8-C9-O11-H18 0° | 5.38 |

## CC(=O)Oc1ccc(C(C)C)s1

| conformer | shape | ΔE (kcal/mol) |
| --- | --- | --- |
| 1 | C1-C2-O4-C5 -180°; C2-O4-C5-C6 95°; C7-C8-C9-C10 -117° | 0.00 |
| 2 | C1-C2-O4-C5 -180°; C2-O4-C5-C6 -1°; C7-C8-C9-C10 118° | 0.14 |
| 3 | C1-C2-O4-C5 179°; C2-O4-C5-C6 29°; C7-C8-C9-C10 -115° | 0.21 |
| 4 | C1-C2-O4-C5 179°; C2-O4-C5-C6 6°; C7-C8-C9-C10 8° | 0.36 |
| 5 | C1-C2-O4-C5 -180°; C2-O4-C5-C6 -2°; C7-C8-C9-C10 62° | 0.98 |

## CC(=O)Oc1ccc(CN)s1

| conformer | shape | ΔE (kcal/mol) |
| --- | --- | --- |
| 1 | C1-C2-O4-C5 -180°; C2-O4-C5-C6 10°; C7-C8-C9-N10 142°; C8-C9-N10-H19 177° | 0.00 |
| 2 | C1-C2-O4-C5 179°; C2-O4-C5-C6 -7°; C7-C8-C9-N10 105°; C8-C9-N10-H19 63° | 0.20 |
| 3 | C1-C2-O4-C5 179°; C2-O4-C5-C6 11°; C7-C8-C9-N10 -22°; C8-C9-N10-H19 -66° | 1.04 |
| 4 | C1-C2-O4-C5 2°; C2-O4-C5-C6 89°; C7-C8-C9-N10 -141°; C8-C9-N10-H19 -174° | 3.03 |
| 5 | C1-C2-O4-C5 1°; C2-O4-C5-C6 -91°; C7-C8-C9-N10 103°; C8-C9-N10-H19 -54° | 3.42 |

## CC(=O)Oc1ccc(O)s1

| conformer | shape | ΔE (kcal/mol) |
| --- | --- | --- |
| 1 | C1-C2-O4-C5 -179°; C2-O4-C5-C6 0°; C7-C8-O9-H16 -3° | 0.00 |
| 2 | C1-C2-O4-C5 180°; C2-O4-C5-C6 0°; C7-C8-O9-H16 -178° | 0.77 |
| 3 | C1-C2-O4-C5 -2°; C2-O4-C5-C6 90°; C7-C8-O9-H16 2° | 2.88 |
| 4 | C1-C2-O4-C5 1°; C2-O4-C5-C6 -93°; C7-C8-O9-H16 -143° | 3.25 |

## CC(=O)Oc1ccc(S)s1

| conformer | shape | ΔE (kcal/mol) |
| --- | --- | --- |
| 1 | C1-C2-O4-C5 180°; C2-O4-C5-C6 5°; C7-C8-S9-H16 105° | 0.00 |
| 2 | C1-C2-O4-C5 178°; C2-O4-C5-C6 50°; C7-C8-S9-H16 101° | 0.21 |
| 3 | C1-C2-O4-C5 -180°; C2-O4-C5-C6 0°; C7-C8-S9-H16 -180° | 2.26 |
| 4 | C1-C2-O4-C5 180°; C2-O4-C5-C6 1°; C7-C8-S9-H16 1° | 2.55 |
| 5 | C1-C2-O4-C5 0°; C2-O4-C5-C6 93°; C7-C8-S9-H16 103° | 3.39 |